## Computed enthalpies of isomers (isolated molecules, 298.15 K)

### C5H6BrN (±0.17 kcal/mol)

isomer: relative enthalpy (kcal/mol)
- CC#C/C=N/CBr: 0.6
- CC#C/C=N\CBr: 0.0

### C11H10BrF2NO3S (±0.3 kcal/mol)

- C=C(C(F)F)N1SC[C@H](Br)[C@@H]1OC(=O)c1ccco1: 0.2
- C=C(C(F)F)N1SC[C@H](Br)[C@H]1OC(=O)c1ccco1: 0.0

### C8H17N (±0.4 kcal/mol)

- CN(C)/C=C/C(C)(C)C: 0.7
- C=CN(C)CC(C)(C)C: 0.0

### C7H14N2OS (±0.2 kcal/mol)

- CC(=O)N[C@H]1CCC[C@H](S)N1: 1.5
- CC(=O)N[C@H]1CCC[C@@H](S)N1: 0.0